Calculated electron affinities of radicals (gas phase, 298.15 K, from a machine-learned potential, ±0.6 kcal/mol)

radical                    anion                       electron affinity (kcal/mol)
[CH2]C(=O)Nc1cccc(NCCl)c1  [CH2-]C(=O)Nc1cccc(NCCl)c1  47.2
CC(=O)[N]c1cccc(NCCl)c1    CC(=O)[N-]c1cccc(NCCl)c1    64.6